# Calculated reaction thermochemistry (isolated molecules, 298.15 K, ±0.7 kcal/mol)

reaction	type	ΔH (kcal/mol)
CSC(N)C(=O)OCC(=O)O + ClCl ⇌ CSC(N)(Cl)C(=O)OCC(=O)O + Cl	chlorination of a saturated carbon	-26.2
CSC(N)C(=O)OCC(=O)O + ClCl ⇌ NC(SCCl)C(=O)OCC(=O)O + Cl	chlorination of a saturated carbon	-26.8
CSC(N)C(=O)OCC(=O)O ⇌ COC(=O)C(N)SC + O=C=O	loss of carbon dioxide	-7.6
CSC(N)C(=O)OCC(=O)O + OO ⇌ CS(=O)C(N)C(=O)OCC(=O)O + O	oxidation of the sulfur atom with hydrogen peroxide	-50.0